Computed acidities (gas phase, 298.15 K, ±0.5 kcal/mol):

CNNc1ccccn1:

ion formed	atom	deprotonation enthalpy (kcal/mol)
CN[N-]c1ccccn1	N	356.6
C[N-]Nc1ccccn1	N	375.3

NCc1cnnc(S)c1:

ion formed	atom	deprotonation enthalpy (kcal/mol)
NCc1cnnc([S-])c1	S	333.8
[NH-]Cc1cnnc(S)c1	N	376.6

COC(=O)CC(C)C:

ion formed	atom	deprotonation enthalpy (kcal/mol)
COC(=O)[CH-]C(C)C	C	371.6

NCCNCC(=O)O:

ion formed	atom	deprotonation enthalpy (kcal/mol)
NCCNCC(=O)[O-]	O	339.5
NCCN[CH-]C(=O)O	C	362.9
[NH-]CCNCC(=O)O	N	377.2